Car of single atoms of S and Zn, Zn13S13, calculated:

Start (Å):
S -7.25 -0.04 -0.01
Zn -5.00 0.02 -0.06
S -3.00 0.01 0.05
Zn -0.85 -0.08 -0.04
S 1.34 -0.01 -0.04
Zn 3.38 0.07 -0.04
S 5.51 -0.02 0.01
Zn 7.24 0.40 0.02
S 7.23 2.51 -0.12
Zn 5.44 2.88 -0.11
S 3.44 3.21 -0.08
Zn 2.60 5.10 -0.02
S 0.91 5.91 0.01
Zn -1.27 5.80 -0.04
S -3.04 5.30 0.12
Zn -4.00 3.35 0.04
S -5.87 2.90 -0.00
Zn -7.33 2.05 0.00
S -2.26 -2.13 -0.10
Zn -6.44 -2.24 -0.03
S -5.38 -4.00 -0.06
Zn -3.40 -3.99 0.03
S 6.30 -2.21 -0.01
Zn 2.22 -2.14 -0.03
S 3.31 -4.08 0.04
Zn 5.30 -4.03 0.12

Relaxed: Zn13S13
Energy released: 25.4 eV, ±2%

* * *

Cube of single atoms of S and Zn, Zn9S10:

Start (Å):
S (0.00, -0.00, 0.08); Zn (1.98, -0.05, 0.09); S (3.92, 0.12, 0.01); Zn (4.10, 1.81, -0.00); S (4.16, 3.63, 0.01); Zn (2.57, 4.15, 0.07); S (0.68, 4.02, 0.04); Zn (0.01, 2.79, 0.01); S (0.00, 0.03, 3.04); Zn (2.90, -0.03, 4.03); S (4.18, 0.68, 4.09); Zn (4.17, 2.59, 4.21); S (3.73, 4.10, 4.08); Zn (1.65, 4.13, 4.14); S (0.10, 3.83, 4.20); Zn (0.10, 2.04, 4.14); S (4.04, -0.03, 2.04); Zn (4.15, 4.00, 2.10); S (0.02, 4.15, 1.95)

Relaxed: Zn9S10
Energy released: 62.8 eV, ±2%

* * *

House of single atoms of C, C16:

Start (Å):
C (-2.75, 0.03, -0.03); C (-1.43, -0.02, -0.00); C (-0.14, -0.07, -0.02); C (1.11, 0.01, 0.02); C (2.38, 0.09, 0.03); C (2.82, 1.00, -0.01); C (2.70, 2.08, 0.04); C (2.79, 3.56, 0.07); C (2.04, 4.40, -0.08); C (1.00, 5.36, -0.09); C (0.14, 6.24, 0.02); C (-0.82, 5.67, -0.06); C (-1.69, 4.75, 0.06); C (-2.61, 3.79, 0.06); C (-2.74, 2.56, -0.01); C (-2.79, 1.22, 0.01)

Relaxed: C16
Energy released: 391 kcal/mol, ±2%

Relaxed positions (Å):
C (-2.44, 0.30, 0.01); C (-1.34, -0.49, 0.01); C (-0.15, -0.77, 0.01); C (1.19, -0.55, 0.01); C (2.24, 0.10, 0.01); C (3.03, 1.20, -0.00); C (3.31, 2.40, -0.01); C (3.08, 3.73, -0.01); C (2.44, 4.78, -0.01); C (1.34, 5.57, -0.01); C (0.15, 5.85, -0.01); C (-1.19, 5.63, -0.01); C (-2.23, 4.98, 0.00); C (-3.02, 3.88, 0.01); C (-3.31, 2.69, 0.01); C (-3.09, 1.35, 0.01)

* * *

Ladder of single atoms of C and Mg, C8Mg8:

Start (Å):
Mg (0.10, -0.08, -0.05); Mg (0.08, 1.81, -0.04); Mg (-0.03, 3.66, -0.02); Mg (0.04, 5.40, -0.02); Mg (0.13, 7.23, 0.01); Mg (-0.05, 9.11, -0.06); Mg (-0.05, 10.90, -0.04); C (3.78, 0.01, 0.09); C (3.83, 1.83, 0.01); C (3.79, 3.69, 0.06); C (3.74, 5.47, -0.01); C (3.84, 7.28, 0.08); C (3.89, 9.08, 0.01); C (3.88, 10.92, -0.05); Mg (1.83, 5.71, 0.04); C (1.92, 9.34, 0.05)

Relaxed: C8Mg8
Energy released: 5305 kJ/mol, ±2%

Relaxed positions (Å):
Mg (0.80, -3.76, -0.12); Mg (0.41, -0.68, -0.12); Mg (-0.05, 2.14, -0.11); Mg (0.96, 4.80, -0.05); Mg (1.05, 7.92, -0.02); Mg (0.18, 10.63, -0.04); Mg (0.77, 13.41, 0.02); C (2.12, 0.64, -0.03); C (2.55, 1.81, -0.00); C (3.01, 3.10, 0.03); C (3.45, 4.26, 0.06); C (3.54, 8.35, 0.09); C (3.17, 9.53, 0.09); C (2.80, 10.86, 0.09); Mg (3.51, 6.30, 0.08); C (2.48, 12.06, 0.08)

Heated to 2200 K, 1.5 ps at each temperature: C8Mg3 and 5 Mg

* * *

Stick-man of single atoms of C and H, C9H10:

Start (Å):
H (1.06, -0.06, 0.07); C (0.54, 0.89, 0.01); H (-0.55, 0.85, 0.07); C (-1.08, 0.00, -0.02); H (-0.49, -0.97, 0.00); C (0.57, -0.80, -0.08); H (-0.05, -2.06, 0.01); C (0.01, -3.05, 0.11); H (-0.08, -4.08, 0.16); C (-2.33, -1.26, -0.00); H (-1.48, -1.56, -0.11); C (1.29, -1.80, 0.03); H (2.39, -1.67, 0.03); C (-1.66, -6.78, 0.02); H (-1.15, -6.03, 0.02); C (-0.68, -5.29, 0.03); H (0.67, -5.23, -0.18); C (1.19, -6.02, 0.02); H (1.69, -6.93, 0.01)

Relaxed: C4H5, C3H3 and C2H2
Energy released: 4205 kJ/mol, ±2%

Relaxed positions (Å):
H 1.68 0.25 0.68
C 0.95 -0.53 0.58
H -1.61 -0.58 -0.08
C -2.59 -0.95 -0.27
H -0.05 -2.36 0.60
C 0.86 -1.82 0.84
H 0.95 -4.47 1.42
C 1.84 -3.92 1.67
H 2.66 -4.47 2.12
C -3.70 -1.35 -0.50
H -4.68 -1.70 -0.71
C 1.94 -2.61 1.44
H 2.85 -2.07 1.70
C -1.49 -4.60 -0.85
H -2.40 -4.83 -0.37
C -0.45 -4.29 -1.43
H 1.46 -3.36 -1.51
C 0.72 -3.94 -2.05
H 0.92 -4.22 -3.07

* * *

Tree of single atoms of C, C12:

Start (Å):
C (-0.07, -0.04, -0.04); C (-0.00, 1.42, 0.02); C (0.10, 2.77, 0.02); C (0.07, 4.28, 0.03); C (0.07, 5.62, 0.03); C (-0.02, 7.04, 0.03); C (-3.01, 3.03, 0.06); C (-1.65, 2.47, 0.06); C (1.47, 2.49, -0.05); C (3.06, 2.91, 0.07); C (-2.04, 5.51, -0.04); C (2.09, 5.60, -0.02)

Relaxed: C12
Energy released: 2274 kJ/mol, ±2%